## Conformers of OCc1cnc2c(n1)CCCO2, calculated (isolated molecules, atoms numbered as in the SMILES, hydrogens last, from a machine-learned potential, ±0.1 kcal/mol)

| conformer | shape | ΔE (kcal/mol) |
| --- | --- | --- |
| 1 | H13-O1-C2-C3 11°; O1-C2-C3-C4 169°; hydrogen bond O1-H···N8 2.01 Å | 0.00 |
| 2 | H13-O1-C2-C3 -179°; O1-C2-C3-C4 0° | 1.70 |